**Geometry (computed, isolated molecules, Å, at the energy minimum)**

26
C10H13FO2
O 2.151 1.199 -1.750
C -2.417 -2.392 1.019
F 2.052 2.512 2.177
H -0.531 0.987 -1.821
H 0.284 -0.444 -2.448
H 0.303 -2.559 -0.997
H -3.020 -3.012 1.666
H 0.394 0.802 1.074
C 2.348 1.655 1.116
H -2.210 0.790 -0.135
H -1.065 -3.974 0.490
C 1.312 0.500 -0.848
C -0.547 -2.131 -0.477
H 0.450 3.159 0.689
C -0.858 -0.784 -0.665
H 1.862 -0.396 -0.554
C 0.009 0.084 -1.535
C -1.318 -2.931 0.358
H 1.747 2.063 -1.879
C -1.962 -0.255 0.002
H 2.798 0.753 1.528
H 3.051 2.166 0.463
C -2.739 -1.052 0.837
O 0.441 2.543 -0.048
C 1.060 1.342 0.395
H -3.594 -0.626 1.343

Structure: O[C@H](CF)[C@H](O)Cc1ccccc1